Calculated enthalpies of isomers (gas phase, 298.15 K)

C6H9FO (±0.18 kcal/mol):

| isomer | relative enthalpy (kcal/mol) |
| --- | --- |
| C=C[C@H]1C[C@@H](F)CO1 | 1.0 |
| C=C[C@H]1C[C@H](F)CO1 | 0.0 |

C5H6OS (±0.3 kcal/mol):

| isomer | relative enthalpy (kcal/mol) |
| --- | --- |
| CSc1ccoc1 | 3.4 |
| Cc1cocc1S | 0.0 |

C14H20N4OS2 (±0.9 kcal/mol):

| isomer | relative enthalpy (kcal/mol) |
| --- | --- |
| C#C[C@H]1SCN(C#N)[C@H]2C[C@@](NN)(C(C)=O)S[C@H](CC)[C@H]12 | 53.3 |
| CC(C)C[C@](C)(/C=C/c1cocn1)CSc1nc(S)n[nH]1 | 0.0 |

C9H9BrS2 (±0.5 kcal/mol):

| isomer | relative enthalpy (kcal/mol) |
| --- | --- |
| C=C[C@H](S/C=C\Br)c1cccs1 | 3.9 |
| C=C[C@H](Br)S/C=C/c1cccs1 | 0.0 |

C8H15O2PS (±0.2 kcal/mol):

| isomer | relative enthalpy (kcal/mol) |
| --- | --- |
| CP(C)/C=C(/C1CC1)S(C)(=O)=O | 1.4 |
| CP(C)/C=C(\C1CC1)S(C)(=O)=O | 0.0 |

C7H6F6O2 (±0.2 kcal/mol):

| isomer | relative enthalpy (kcal/mol) |
| --- | --- |
| C=C[C@H](O/C=C/OC(F)(F)F)C(F)(F)F | 0.1 |
| C=C[C@H](O/C=C\OC(F)(F)F)C(F)(F)F | 0.0 |